## Isomers (computed, gas phase, 298.15 K, ±0.2 kcal/mol)

### C5H11BClNO2

isomer: ΔH relative to the lowest isomer listed (kcal/mol)
- OB(O)[C@@H]1CCNC[C@H]1Cl: 0.0
- OB(O)[C@@H]1CCNC[C@@H]1Cl: 0.9

### C5H5F3N2O

- C/N=C(/C#N)COC(F)(F)F: 4.3
- C/N=C(\C#N)COC(F)(F)F: 0.0

### C19H28FNO2

- CC(C)(C)[C@@H]1CCC[C@H](C(=O)Nc2ccc(OCF)cc2)CC1: 0.2
- CC(C)(C)[C@@H]1CCC[C@@H](C(=O)Nc2ccc(OCF)cc2)CC1: 0.0

### C7H17N2P

- C[C@@H]1NCNC[C@@H]1P(C)C: 0.0
- C[C@@H]1NCNC[C@H]1P(C)C: 0.1